Computed forces (±0.009 eV/Å), one bond to hydrogen stretched or pressed. Atoms in the order of the SMILES, hydrogens last

| molecule | bond | relaxed length (Å) | length (Å) | force on H, away from its neighbour (eV/Å) | energy above the relaxed shape (eV) |
| --- | --- | --- | --- | --- | --- |
| OCC[C@@H](O)[C@H](O)[C@@H]1CO1 | O1–H11 | 0.957 | 0.842 | 9.123 | 0.457 |
| NCSCOc1ccccc1 | C4–H16 | 1.092 | 0.961 | 6.261 | 0.357 |